Bond dissociation enthalpy by substituent, computed (isolated molecules, 298.15 K, ±0.6 kcal/mol)

| substituent | molecule | product | bond dissociation enthalpy (kcal/mol) |
| --- | --- | --- | --- |
| vinyl | C=CCC(=N)OCP(C)C | [CH2]C=C + CP(C)CO[C]=N | 79.6 |
| 4-methoxyphenyl | COc1ccc(CC(=N)OCP(C)C)cc1 | [CH2]c1ccc(OC)cc1 + CP(C)CO[C]=N | 82.3 |
| phenyl | CP(C)COC(=N)Cc1ccccc1 | CP(C)CO[C]=N + [CH2]c1ccccc1 | 82.6 |
| cyclopropyl | CP(C)COC(=N)CC1CC1 | CP(C)CO[C]=N + [CH2]C1CC1 | 91.0 |
| bromo | CP(C)COC(=N)CBr | CP(C)CO[C]=N + [CH2]Br | 92.0 |

| substituent | molecule | product | bond dissociation enthalpy (kcal/mol) |
| --- | --- | --- | --- |
| acetyl | CC#CCC(OC(C)=O)C(C)=O | [CH2]C#CC + CC(=O)[CH]OC(C)=O | 69.4 |
| methyl | CC#CCC(C)OC(C)=O | [CH2]C#CC + C[CH]OC(C)=O | 77.8 |
| H | CC#CCCOC(C)=O | [CH2]C#CC + [CH2]OC(C)=O | 78.0 |
| chloro | CC#CCC(Cl)OC(C)=O | [CH2]C#CC + CC(=O)O[CH]Cl | 79.2 |
| methoxy | CC#CCC(OC)OC(C)=O | [CH2]C#CC + CO[CH]OC(C)=O | 80.0 |